Computed forces (±0.009 eV/Å), one bond to hydrogen stretched or pressed. Atoms in the order of the SMILES, hydrogens last

molecule	bond	relaxed length (Å)	length (Å)	force on H, away from its neighbour (eV/Å)	energy above the relaxed shape (eV)
CO/C(CCF)=N\CCC(=O)O	C4–H17	1.091	1.309	-3.907	0.521
N#Cc1ccc(C[C@@H](C#N)c2ccco2)cc1	C12–H23	1.074	1.397	-5.014	1.082